Calculated conformers (isolated molecules, atoms numbered as in the SMILES, hydrogens last, from a machine-learned potential, ±0.1 kcal/mol):

C#Cc1c(CO[C@H]2CCC[C@H](OC)C2)ccc2cc(C#N)ccc12:

conformer: shape, ΔE (kcal/mol)
1: C3-C4-C5-O6 133°; C4-C5-O6-C7 -62°; C5-O6-C7-C8 172°; C10-C11-O12-C13 171°; O6 on C7 equatorial; O12 on C11 axial, 0.00
2: C3-C4-C5-O6 -113°; C4-C5-O6-C7 72°; C5-O6-C7-C8 136°; C10-C11-O12-C13 167°; O6 on C7 equatorial; O12 on C11 axial, 0.34
3: C3-C4-C5-O6 -160°; C4-C5-O6-C7 76°; C5-O6-C7-C8 80°; C10-C11-O12-C13 162°; O6 on C7 axial; O12 on C11 equatorial, 1.16
4: C3-C4-C5-O6 -72°; C4-C5-O6-C7 153°; C5-O6-C7-C8 72°; C10-C11-O12-C13 170°; O6 on C7 equatorial; O12 on C11 axial, 1.61
5: C3-C4-C5-O6 -68°; C4-C5-O6-C7 -63°; C5-O6-C7-C8 167°; C10-C11-O12-C13 74°; O6 on C7 axial; O12 on C11 equatorial, 2.36

C#Cc1c(CO[C@H]2CCC[C@@H](OC)C2)ccc2cc(C#N)ccc12:

1: C3-C4-C5-O6 -177°; C4-C5-O6-C7 -166°; C5-O6-C7-C8 169°; C10-C11-O12-C13 -167°; O6 on C7 equatorial; O12 on C11 equatorial, 0.00
2: C3-C4-C5-O6 140°; C4-C5-O6-C7 -96°; C5-O6-C7-C8 62°; C10-C11-O12-C13 -168°; O6 on C7 equatorial; O12 on C11 equatorial, 0.31
3: C3-C4-C5-O6 -87°; C4-C5-O6-C7 172°; C5-O6-C7-C8 160°; C10-C11-O12-C13 -166°; O6 on C7 equatorial; O12 on C11 equatorial, 1.03
4: C3-C4-C5-O6 -139°; C4-C5-O6-C7 93°; C5-O6-C7-C8 -55°; C10-C11-O12-C13 -166°; O6 on C7 equatorial; O12 on C11 equatorial, 1.54
5: C3-C4-C5-O6 -145°; C4-C5-O6-C7 95°; C5-O6-C7-C8 174°; C10-C11-O12-C13 66°; O6 on C7 equatorial; O12 on C11 equatorial, 1.99

COC(=O)C(=O)CC(=O)C(C)(C)C:

1: C1-O2-C3-O4 2°; O2-C3-C5-O6 -20°; C3-C5-C7-C8 -59°; C5-C7-C8-O9 -21°; C7-C8-C10-C11 168°, 0.00
2: C1-O2-C3-O4 -2°; O2-C3-C5-O6 25°; C3-C5-C7-C8 70°; C5-C7-C8-O9 -8°; C7-C8-C10-C11 166°, 0.63
3: C1-O2-C3-O4 -3°; O2-C3-C5-O6 27°; C3-C5-C7-C8 69°; C5-C7-C8-O9 -10°; C7-C8-C10-C11 -78°, 0.64
4: C1-O2-C3-O4 -2°; O2-C3-C5-O6 26°; C3-C5-C7-C8 67°; C5-C7-C8-O9 -4°; C7-C8-C10-C11 39°, 0.64
5: C1-O2-C3-O4 -3°; O2-C3-C5-O6 161°; C3-C5-C7-C8 -58°; C5-C7-C8-O9 -17°; C7-C8-C10-C11 44°, 1.84

CN(CS)C(=O)CC(=O)O:

1: C1-N2-C3-S4 -82°; N2-C3-S4-H16 -74°; C1-N2-C5-O6 166°; N2-C5-C7-C8 -168°; C5-C7-C8-O9 170°; hydrogen bond O10-H···O6 1.66 Å, 0.00
2: C1-N2-C3-S4 -74°; N2-C3-S4-H16 -72°; C1-N2-C5-O6 -5°; N2-C5-C7-C8 -172°; C5-C7-C8-O9 171°; hydrogen bond O10-H···O6 1.65 Å, 1.45
3: C1-N2-C3-S4 -75°; N2-C3-S4-H16 81°; C1-N2-C5-O6 170°; N2-C5-C7-C8 178°; C5-C7-C8-O9 -177°; hydrogen bond O10-H···O6 1.66 Å, 1.49

O/N=C\[C@H]1C[C@H]1/N=N/c1ccnc2cccnc12:

1: H19-O1-N2-C3 -179°; N2-C3-C4-C5 155°; C5-C6-N7-N8 -149°; N7-N8-C9-C10 44°, 0.00
2: H19-O1-N2-C3 -179°; N2-C3-C4-C5 162°; C5-C6-N7-N8 -148°; N7-N8-C9-C10 48°, 0.04
3: H19-O1-N2-C3 180°; N2-C3-C4-C5 146°; C5-C6-N7-N8 -148°; N7-N8-C9-C10 -45°, 0.33
4: H19-O1-N2-C3 180°; N2-C3-C4-C5 148°; C5-C6-N7-N8 -146°; N7-N8-C9-C10 -42°, 0.34
5: H19-O1-N2-C3 140°; N2-C3-C4-C5 -136°; C5-C6-N7-N8 -174°; N7-N8-C9-C10 -70°; hydrogen bond O1-H···N17 1.91 Å, 0.68

C=C/C(CC(C)C)=N/O:

1: C1-C2-C3-C4 -2°; C2-C3-C4-C5 -79°; C3-C4-C5-C6 -64°; C3-N8-O9-H22 179°, 0.00
2: C1-C2-C3-C4 -1°; C2-C3-C4-C5 103°; C3-C4-C5-C6 -63°; C3-N8-O9-H22 -178°, 0.16
3: C1-C2-C3-C4 -5°; C2-C3-C4-C5 -92°; C3-C4-C5-C6 63°; C3-N8-O9-H22 177°, 1.78
4: C1-C2-C3-C4 153°; C2-C3-C4-C5 -72°; C3-C4-C5-C6 -63°; C3-N8-O9-H22 177°, 2.84